# Bond dissociation enthalpy by substituent, calculated (gas phase, 298.15 K, ±0.02 eV)

substituent: molecule; product; bond dissociation enthalpy (eV)
acetoxy: CC(=O)OCC(C)N[N+](=O)[O-]; C[C](COC(C)=O)N[N+](=O)[O-] + [H]; 4.077
H: CC(C)N[N+](=O)[O-]; C[C](C)N[N+](=O)[O-] + [H]; 4.154
methoxy: COCC(C)N[N+](=O)[O-]; COC[C](C)N[N+](=O)[O-] + [H]; 4.169
mercapto: CC(CS)N[N+](=O)[O-]; C[C](CS)N[N+](=O)[O-] + [H]; 4.146
fluoro: CC(CF)N[N+](=O)[O-]; C[C](CF)N[N+](=O)[O-] + [H]; 4.182
formyl: CC(CC=O)N[N+](=O)[O-]; C[C](CC=O)N[N+](=O)[O-] + [H]; 4.197
vinyl: C=CCC(C)N[N+](=O)[O-]; C=CC[C](C)N[N+](=O)[O-] + [H]; 4.140
carbamoyl: CC(CC(N)=O)N[N+](=O)[O-]; C[C](CC(N)=O)N[N+](=O)[O-] + [H]; 4.159